## Calculated interaction energies (isolated molecules, molecules kept rigid in the shapes that they have in contact, zero with the same shapes far apart, from a machine-learned potential, ±0.1 kcal/mol)

### N/N=C/Br and CCl, C···Cl

distance (Å): interaction energy (kcal/mol)
- 3.22: -2.9
- 3.42: -4.4
- 3.62: -4.8
- 3.82: -4.6
- 4.02: -4.1
- 4.32: -3.3
- 4.62: -2.5
- 5.12: -1.6
- 5.62: -1.0
- 6.62: -0.5
- 7.62: -0.2
- 9.62: -0.1

### N#C[C@@H](N)CF and CBr, N···Br

- 3.13: -2.1
- 3.33: -3.7
- 3.53: -4.1
- 3.73: -3.9
- 3.93: -3.4
- 4.23: -2.6
- 4.53: -1.9
- 5.03: -1.1
- 5.53: -0.6
- 6.53: -0.2
- 7.53: 0.0
- 9.53: 0.0